## Computed bond lengths and angles (gas phase, atoms numbered as in the SMILES, hydrogens last)

### CS/C=C/C=C/C=C/B(O)O

| bond | length (Å) |
| --- | --- |
| C1-S2 | 1.802 |
| S2-C3 | 1.741 |
| C3=C4 | 1.346 |
| C4-C5 | 1.442 |
| C5=C6 | 1.350 |
| C6-C7 | 1.444 |
| C7=C8 | 1.349 |
| C8-B9 | 1.551 |
| B9-O10 | 1.370 |
| B9-O11 | 1.363 |
| C1-H12 | 1.086 |
| C1-H13 | 1.088 |
| C1-H14 | 1.087 |
| C3-H15 | 1.085 |
| C4-H16 | 1.085 |
| C5-H17 | 1.086 |
| C6-H18 | 1.085 |
| C7-H19 | 1.086 |
| C8-H20 | 1.088 |
| O10-H21 | 0.956 |
| O11-H22 | 0.959 |

| angle | value (degrees) |
| --- | --- |
| C1-S2-C3 | 99.7 |
| S2-C3-C4 | 123.5 |
| C3-C4-C5 | 122.7 |
| C4-C5-C6 | 124.0 |
| C5-C6-C7 | 123.0 |
| C6-C7-C8 | 124.8 |
| C7-C8-B9 | 122.1 |
| C8-B9-O10 | 123.3 |
| C8-B9-O11 | 119.2 |
| O10-B9-O11 | 117.5 |

### C=C[C@@H](O)/C=C\C#CC

| bond | length (Å) |
| --- | --- |
| C1=C2 | 1.330 |
| C2-C3 | 1.499 |
| C3-O4 | 1.422 |
| C3-C5 | 1.500 |
| C5=C6 | 1.341 |
| C6-C7 | 1.427 |
| C7#C8 | 1.209 |
| C8-C9 | 1.459 |
| C1-H10 | 1.079 |
| C1-H11 | 1.080 |
| C2-H12 | 1.083 |
| C3-H13 | 1.095 |
| O4-H14 | 0.959 |
| C5-H15 | 1.083 |
| C6-H16 | 1.082 |
| C9-H17 | 1.088 |
| C9-H18 | 1.089 |
| C9-H19 | 1.089 |

| angle | value (degrees) |
| --- | --- |
| C1-C2-C3 | 124.5 |
| C2-C3-O4 | 108.7 |
| C2-C3-C5 | 110.3 |
| O4-C3-C5 | 110.3 |
| C3-C5-C6 | 124.7 |
| C5-C6-C7 | 124.5 |
| C6-C7-C8 | 178.0 |
| C7-C8-C9 | 179.7 |

### Cc1ccc(CC(N)=C=O)cc1

| bond | length (Å) |
| --- | --- |
| C1-C2 | 1.503 |
| C2:C3 | 1.392 |
| C3:C4 | 1.393 |
| C4:C5 | 1.391 |
| C5-C6 | 1.511 |
| C6-C7 | 1.507 |
| C7-N8 | 1.428 |
| C7=C9 | 1.322 |
| C9=O10 | 1.165 |
| C5:C11 | 1.396 |
| C11:C12 | 1.388 |
| C12:C2 | 1.397 |
| C1-H13 | 1.091 |
| C1-H14 | 1.088 |
| C1-H15 | 1.089 |
| C3-H16 | 1.082 |
| C4-H17 | 1.083 |
| C6-H18 | 1.092 |
| C6-H19 | 1.094 |
| N8-H20 | 1.011 |
| N8-H21 | 1.012 |
| C11-H22 | 1.083 |
| C12-H23 | 1.083 |

| angle | value (degrees) |
| --- | --- |
| C1-C2-C3 | 121.2 |
| C1-C2-C12 | 120.8 |
| C3-C2-C12 | 118.0 |
| C2-C3-C4 | 120.9 |
| C3-C4-C5 | 120.9 |
| C4-C5-C6 | 121.1 |
| C4-C5-C11 | 118.3 |
| C6-C5-C11 | 120.6 |
| C5-C6-C7 | 111.9 |
| C6-C7-N8 | 123.0 |
| C6-C7-C9 | 120.4 |
| N8-C7-C9 | 116.5 |
| C7-C9-O10 | 178.6 |
| C5-C11-C12 | 120.8 |

### COC(=O)C[C@@](N)(O)NC(C)=O

| bond | length (Å) |
| --- | --- |
| C1-O2 | 1.435 |
| O2-C3 | 1.330 |
| C3=O4 | 1.212 |
| C3-C5 | 1.504 |
| C5-C6 | 1.532 |
| C6-N7 | 1.441 |
| C6-O8 | 1.395 |
| C6-N9 | 1.461 |
| N9-C10 | 1.354 |
| C10-C11 | 1.508 |
| C10=O12 | 1.224 |
| C1-H13 | 1.083 |
| C1-H14 | 1.086 |
| C1-H15 | 1.086 |
| C5-H16 | 1.090 |
| C5-H17 | 1.086 |
| N7-H18 | 1.012 |
| N7-H19 | 1.014 |
| O8-H20 | 0.970 |
| N9-H21 | 1.005 |
| C11-H22 | 1.087 |
| C11-H23 | 1.088 |
| C11-H24 | 1.087 |

| angle | value (degrees) |
| --- | --- |
| C1-O2-C3 | 114.6 |
| O2-C3-O4 | 123.3 |
| O2-C3-C5 | 112.8 |
| O4-C3-C5 | 124.0 |
| C3-C5-C6 | 109.9 |
| C5-C6-N7 | 108.2 |
| C5-C6-O8 | 111.8 |
| C5-C6-N9 | 109.8 |
| N7-C6-O8 | 110.0 |
| N7-C6-N9 | 114.2 |
| O8-C6-N9 | 102.8 |
| C6-N9-C10 | 123.7 |
| N9-C10-C11 | 115.9 |
| N9-C10-O12 | 122.4 |

### O=C(Oc1cc(CCl)c2ccoc2c1)[C@@H]1C[C@@H]2CCN[C@H]2S1

| bond | length (Å) |
| --- | --- |
| O1=C2 | 1.199 |
| C2-O3 | 1.360 |
| O3-C4 | 1.394 |
| C4:C5 | 1.399 |
| C5:C6 | 1.385 |
| C6-C7 | 1.492 |
| C7-Cl8 | 1.797 |
| C6:C9 | 1.403 |
| C9:C10 | 1.440 |
| C10:C11 | 1.351 |
| C11:O12 | 1.370 |
| O12:C13 | 1.360 |
| C13:C14 | 1.388 |
| C2-C15 | 1.507 |
| C15-C16 | 1.549 |
| C16-C17 | 1.513 |
| C17-C18 | 1.519 |
| C18-C19 | 1.546 |
| C19-N20 | 1.494 |
| N20-C21 | 1.442 |
| C21-S22 | 1.819 |
| C14:C4 | 1.379 |
| S22-C15 | 1.857 |
| C13:C9 | 1.394 |
| C21-C17 | 1.512 |
| C5-H23 | 1.082 |
| C7-H24 | 1.087 |
| C7-H25 | 1.085 |
| C10-H26 | 1.075 |
| C11-H27 | 1.074 |
| C14-H28 | 1.079 |
| C15-H29 | 1.087 |
| C16-H30 | 1.088 |
| C16-H31 | 1.090 |
| C17-H32 | 1.094 |
| C18-H33 | 1.091 |
| C18-H34 | 1.088 |
| C19-H35 | 1.090 |
| C19-H36 | 1.090 |
| N20-H37 | 1.008 |
| C21-H38 | 1.097 |

| angle | value (degrees) |
| --- | --- |
| O1-C2-O3 | 124.0 |
| O1-C2-C15 | 126.1 |
| O3-C2-C15 | 109.8 |
| C2-O3-C4 | 116.5 |
| O3-C4-C5 | 118.8 |
| O3-C4-C14 | 118.1 |
| C5-C4-C14 | 123.0 |
| C4-C5-C6 | 120.6 |
| C5-C6-C7 | 120.8 |
| C5-C6-C9 | 117.9 |
| C7-C6-C9 | 121.3 |
| C6-C7-Cl8 | 111.8 |
| C6-C9-C10 | 135.2 |
| C6-C9-C13 | 119.3 |